**Proton affinities (calculated, gas phase, 298.15 K, machine-learned potential, ±0.6 kcal/mol)**

**C=Cc1cc(OC)ccc1[Si](C)(CC)COC**

ion formed,atom,proton affinity (kcal/mol)
C=Cc1cc(OC)ccc1[Si](C)(CC)C[OH+]C,O,211.5
C=Cc1cc([OH+]C)ccc1[Si](C)(CC)COC,O,192.4

**C=Cc1cc(S)cc(NC(C)=O)c1C**

ion formed,atom,proton affinity (kcal/mol)
C=Cc1cc(S)cc(NC(C)=[OH+])c1C,O,216.8
C=Cc1cc([SH2+])cc(NC(C)=O)c1C,S,196.9

**C=Cc1cc(S)cnn1**

ion formed,atom,proton affinity (kcal/mol)
C=Cc1cc(S)cn[nH+]1,N,225.9
C=Cc1cc(S)c[nH+]n1,N,221.9
C=Cc1cc([SH2+])cnn1,S,174.7